Computed enthalpies of isomers (isolated molecules, 298.15 K)

C8H11BrO2 (±0.2 kcal/mol)

isomer,enthalpy above the lowest of these (kcal/mol)
C=C(Br)CO/C=C\CC(C)=O,0.0
C=C(Br)CO/C=C/CC(C)=O,0.9

C7H12O (±0.18 kcal/mol)

isomer,enthalpy above the lowest of these (kcal/mol)
C=C(C)/C=C/COC,0.0
C=C(C)/C=C\COC,3.7

C5H6N2O2S2 (±0.5 kcal/mol)

isomer,enthalpy above the lowest of these (kcal/mol)
Cc1snnc1SCC(=O)O,0.0
CS(=O)(=O)c1nccc(S)n1,6.9

C5H14O3P2 (±0.5 kcal/mol)

isomer,enthalpy above the lowest of these (kcal/mol)
CO[P@@](C)(=O)OCP(C)C,0.0
COP(OC)OCP(C)C,36.7
COP(=O)(CP(C)C)OC,0.1

C6H9NO (±0.18 kcal/mol)

isomer,enthalpy above the lowest of these (kcal/mol)
C/C=C/C=N\[C@@H]1CO1,3.9
C/C=C\C=N\[C@@H]1CO1,1.8
C/C=C\C=N/[C@@H]1CO1,6.4
C/C=C/C=N/[C@@H]1CO1,0.0

C12H10F3NO2 (±0.3 kcal/mol)

isomer,enthalpy above the lowest of these (kcal/mol)
O=C1NC(=O)[C@@H](C(F)(F)F)[C@@H]1Cc1ccccc1,0.0
O=C1NC(=O)[C@H](C(F)(F)F)[C@@H]1Cc1ccccc1,4.9